**Conformers, calculated (isolated molecules, atoms numbered as in the SMILES, hydrogens last, ±0.1 kcal/mol)**

C[S@](=O)[C@H](O)/C=C\Oc1ccccc1:

conformer	shape	energy above the lowest (kcal/mol)
1	C1-S2-C4-O5 70°; S2-C4-O5-H19 37°; S2-C4-C6-C7 -85°; C6-C7-O8-C9 -156°; C7-O8-C9-C10 -149°; hydrogen bond O5-H···O3 2.03 Å	0.00
2	C1-S2-C4-O5 69°; S2-C4-O5-H19 38°; S2-C4-C6-C7 -85°; C6-C7-O8-C9 157°; C7-O8-C9-C10 -31°; hydrogen bond O5-H···O3 2.04 Å	0.37
3	C1-S2-C4-O5 69°; S2-C4-O5-H19 38°; S2-C4-C6-C7 -81°; C6-C7-O8-C9 154°; C7-O8-C9-C10 -28°; hydrogen bond O5-H···O3 2.04 Å	0.41
4	C1-S2-C4-O5 164°; S2-C4-O5-H19 -46°; S2-C4-C6-C7 -103°; C6-C7-O8-C9 -152°; C7-O8-C9-C10 -151°; hydrogen bond O5-H···O3 2.20 Å	2.44
5	C1-S2-C4-O5 167°; S2-C4-O5-H19 -49°; S2-C4-C6-C7 -101°; C6-C7-O8-C9 156°; C7-O8-C9-C10 -31°; hydrogen bond O5-H···O3 2.25 Å	2.77

C[S@](=O)[C@@H](O)/C=C\Oc1ccccc1:

conformer	shape	energy above the lowest (kcal/mol)
1	C1-S2-C4-O5 154°; S2-C4-O5-H19 -42°; S2-C4-C6-C7 100°; C6-C7-O8-C9 152°; C7-O8-C9-C10 -31°; hydrogen bond O5-H···O3 2.10 Å	0.00
2	C1-S2-C4-O5 156°; S2-C4-O5-H19 -43°; S2-C4-C6-C7 97°; C6-C7-O8-C9 -151°; C7-O8-C9-C10 28°; hydrogen bond O5-H···O3 2.13 Å	0.27
3	C1-S2-C4-O5 74°; S2-C4-O5-H19 33°; S2-C4-C6-C7 94°; C6-C7-O8-C9 153°; C7-O8-C9-C10 151°; hydrogen bond O5-H···O3 1.94 Å	0.62
4	C1-S2-C4-O5 74°; S2-C4-O5-H19 33°; S2-C4-C6-C7 100°; C6-C7-O8-C9 154°; C7-O8-C9-C10 -31°; hydrogen bond O5-H···O3 1.95 Å	0.63
5	C1-S2-C4-O5 78°; S2-C4-O5-H19 30°; S2-C4-C6-C7 71°; C6-C7-O8-C9 -151°; C7-O8-C9-C10 31°; hydrogen bond O5-H···O3 1.91 Å	0.69

C[C@]1(S)CC[C@H](F)[C@@H](F)N1:

conformer	shape	energy above the lowest (kcal/mol)
1	C1-C2-S3-H14 177°	0.00
2	C1-C2-S3-H14 175°; C1 on C2 axial; S3 on C2 equatorial; F7 on C6 equatorial; F9 on C8 equatorial	2.69
3	C1-C2-S3-H14 76°	3.52
4	C1-C2-S3-H14 -40°; C1 on C2 axial; S3 on C2 equatorial; F7 on C6 equatorial; F9 on C8 equatorial	4.04